Relaxed molecules, calculated positions (Å). Atoms in the order of the SMILES, hydrogens last

**C=CC[C@H]1CCC=C[C@@H]1CCl**

Positions:
C1 -3.197 0.127 0.932
C2 -2.330 0.526 0.001
C3 -1.500 -0.400 -0.834
C4 0.013 -0.200 -0.673
C5 0.482 1.158 -1.194
C6 2.004 1.216 -1.259
C7 2.626 0.681 -0.003
C8 1.945 -0.016 0.907
C9 0.488 -0.368 0.771
C10 0.200 -1.740 1.357
Cl11 0.972 -3.064 0.432
H12 -3.773 0.836 1.509
H13 -3.361 -0.925 1.132
H14 -2.204 1.589 -0.170
H15 -1.743 -0.249 -1.889
H16 -1.766 -1.433 -0.600
H17 0.507 -0.971 -1.271
H18 0.119 1.948 -0.531
H19 0.056 1.346 -2.182
H20 2.363 0.637 -2.114
H21 2.338 2.242 -1.425
H22 3.680 0.874 0.159
H23 2.452 -0.365 1.801
H24 -0.096 0.318 1.402
H25 -0.865 -1.955 1.374
H26 0.590 -1.811 2.370

**FC(F)(F)OC=C=CCc1ccccc1**

Positions:
F1 -4.202 -1.261 1.952
C2 -3.085 -1.388 1.260
F3 -2.104 -0.788 1.938
F4 -3.227 -0.736 0.108
O5 -2.863 -2.706 1.091
C6 -1.712 -3.105 0.406
C7 -0.848 -2.328 -0.187
C8 0.048 -1.583 -0.780
C9 1.262 -1.011 -0.094
C10 1.325 0.489 -0.250
C11 2.332 1.090 -1.000
C12 2.374 2.473 -1.153
C13 1.403 3.268 -0.558
C14 0.391 2.675 0.192
C15 0.352 1.295 0.343
H16 -1.637 -4.179 0.434
H17 -0.087 -1.329 -1.827
H18 1.239 -1.286 0.959
H19 2.159 -1.456 -0.532
H20 3.091 0.473 -1.464
H21 3.163 2.925 -1.737
H22 1.434 4.342 -0.676
H23 -0.368 3.288 0.657
H24 -0.440 0.837 0.920